# Bracelet cut from germanium, Ge56H90, heated, 1.5 ps at each temperature, calculated

| temperature (K) | bonds left from before heating | pieces | outcome |
| --- | --- | --- | --- |
| 300 | 100% | 1 | holds its shape |
| 700 | 100% | 1 | holds its shape |
| 1100 | 100% | 1 | holds its shape |
| 1600 | 100% | 1 | holds its shape |
| 2200 | 96% | 2 | loses a piece |

Pieces at the end of 2200 K: Ge53H85 and Ge3H5